Computed effects of one substituent (gas phase, 298.15 K, machine-learned potential, ±0.02 eV):

**Bond dissociation enthalpy**

| substituent | molecule | product | bond dissociation enthalpy (eV) |
| --- | --- | --- | --- |
| tert-butyl | CS(=O)c1cc(C(C)(C)C)no1 | CS(=O)c1[c]c(C(C)(C)C)no1 + [H] | 5.310 |
| phenyl | CS(=O)c1cc(-c2ccccc2)no1 | CS(=O)c1[c]c(-c2ccccc2)no1 + [H] | 5.314 |
| 4-chlorophenyl | CS(=O)c1cc(-c2ccc(Cl)cc2)no1 | CS(=O)c1[c]c(-c2ccc(Cl)cc2)no1 + [H] | 5.316 |
| vinyl | C=Cc1cc(S(C)=O)on1 | C=Cc1[c]c(S(C)=O)on1 + [H] | 5.327 |
| H | CS(=O)c1ccno1 | CS(=O)c1[c]cno1 + [H] | 5.352 |

| substituent | molecule | product | bond dissociation enthalpy (eV) |
| --- | --- | --- | --- |
| methoxy | COCS(=O)(=O)NCC(N)=O | COCS(=O)(=O)[N]CC(N)=O + [H] | 4.448 |
| amino | NCS(=O)(=O)NCC(N)=O | NCS(=O)(=O)[N]CC(N)=O + [H] | 4.513 |
| acetyl | CC(=O)CS(=O)(=O)NCC(N)=O | CC(=O)CS(=O)(=O)[N]CC(N)=O + [H] | 4.534 |
| cyano | N#CCS(=O)(=O)NCC(N)=O | N#CCS(=O)(=O)[N]CC(N)=O + [H] | 4.560 |
| methoxycarbonyl | COC(=O)CS(=O)(=O)NCC(N)=O | COC(=O)CS(=O)(=O)[N]CC(N)=O + [H] | 4.583 |

**Deprotonation enthalpy**

| substituent | molecule | product | deprotonation enthalpy (eV) |
| --- | --- | --- | --- |
| 2-oxopropyl | CC(=O)CC(NC(F)F)C(=O)O | CC(=O)CC([N-]C(F)F)C(=O)O | 14.678 |
| silyl | O=C(O)C([SiH3])NC(F)F | O=C(O)C([SiH3])[N-]C(F)F | 14.710 |
| benzyl | O=C(O)C(Cc1ccccc1)NC(F)F | O=C(O)C(Cc1ccccc1)[N-]C(F)F | 14.723 |
| vinyl | C=CC(NC(F)F)C(=O)O | C=CC([N-]C(F)F)C(=O)O | 14.810 |
| H | O=C(O)CNC(F)F | O=C(O)C[N-]C(F)F | 14.891 |